Computed proton affinities (isolated molecules, 298.15 K, machine-learned potential, ±0.6 kcal/mol)

**CC1CCC(S(C)(=O)=O)C1**

| ion formed | atom | proton affinity (kcal/mol) |
| --- | --- | --- |
| CC1CCC(S(C)(=O)=[OH+])C1 | O | 198.9 |

**O=C(CS)c1cccc(C(F)(F)F)c1**

| ion formed | atom | proton affinity (kcal/mol) |
| --- | --- | --- |
| [OH+]=C(CS)c1cccc(C(F)(F)F)c1 | O | 202.6 |
| O=C(C[SH2+])c1cccc(C(F)(F)F)c1 | S | 188.8 |

**COCNC(=O)c1cccc(C(N)=O)c1**

| ion formed | atom | proton affinity (kcal/mol) |
| --- | --- | --- |
| COCNC(=[OH+])c1cccc(C(N)=O)c1 | O | 217.9 |
| COCNC(=O)c1cccc(C(N)=[OH+])c1 | O | 212.6 |